Conformers (computed, isolated molecules, atoms numbered as in the SMILES, hydrogens last, machine-learned potential, ±0.004 eV):

**C#C[C@@]12CC[C@@H](C=O)S[C@H]1CN[C@@H](NN)O2**

conformer: shape | energy above the lowest (eV)
1: C5-C6-C7-O8 -110°; N12-C13-N14-N15 173°; C13-N14-N15-H30 -33°; C2 on C3 axial; O16 on C3 equatorial; C7 on C6 equatorial; C11 on C10 equatorial; C2 on C3 axial; C4 on C3 equatorial; S9 on C10 equatorial; N14 on C13 axial | 0.000
2: C5-C6-C7-O8 -110°; N12-C13-N14-N15 -73°; C13-N14-N15-H30 -36°; C2 on C3 axial; O16 on C3 equatorial; C7 on C6 equatorial; C11 on C10 equatorial; C2 on C3 axial; C4 on C3 equatorial; S9 on C10 equatorial; N14 on C13 axial | 0.006
3: C5-C6-C7-O8 -4°; N12-C13-N14-N15 -55°; C13-N14-N15-H30 28° | 0.068
4: C5-C6-C7-O8 -6°; N12-C13-N14-N15 -73°; C13-N14-N15-H30 158°; C2 on C3 axial; O16 on C3 equatorial; C7 on C6 equatorial; C11 on C10 equatorial; C2 on C3 axial; C4 on C3 equatorial; S9 on C10 equatorial; N14 on C13 axial | 0.080
5: C5-C6-C7-O8 -108°; N12-C13-N14-N15 -72°; C13-N14-N15-H30 50°; C2 on C3 axial; O16 on C3 equatorial; C7 on C6 equatorial; C11 on C10 equatorial; C2 on C3 axial; C4 on C3 equatorial; S9 on C10 equatorial; N14 on C13 axial | 0.093

**C#C[C@@]12CC[C@@H](C=O)S[C@H]1CN[C@H](NN)O2**

1: C5-C6-C7-O8 -5°; N12-C13-N14-N15 -178°; C13-N14-N15-H30 -86°; C2 on C3 axial; O16 on C3 equatorial; C7 on C6 equatorial; C11 on C10 equatorial; C2 on C3 axial; C4 on C3 equatorial; S9 on C10 equatorial; N14 on C13 equatorial | 0.000
2: C5-C6-C7-O8 -110°; N12-C13-N14-N15 175°; C13-N14-N15-H30 -160°; C2 on C3 axial; O16 on C3 equatorial; C7 on C6 equatorial; C11 on C10 equatorial; C2 on C3 axial; C4 on C3 equatorial; S9 on C10 equatorial; N14 on C13 equatorial | 0.052
3: C5-C6-C7-O8 -6°; N12-C13-N14-N15 -67°; C13-N14-N15-H30 -31°; C2 on C3 axial; O16 on C3 equatorial; C7 on C6 equatorial; C11 on C10 equatorial; C2 on C3 axial; C4 on C3 equatorial; S9 on C10 equatorial; N14 on C13 equatorial | 0.061
4: C5-C6-C7-O8 -110°; N12-C13-N14-N15 -67°; C13-N14-N15-H30 -31°; C2 on C3 axial; O16 on C3 equatorial; C7 on C6 equatorial; C11 on C10 equatorial; C2 on C3 axial; C4 on C3 equatorial; S9 on C10 equatorial; N14 on C13 equatorial | 0.079
5: C5-C6-C7-O8 -6°; N12-C13-N14-N15 55°; C13-N14-N15-H30 -27°; C2 on C3 axial; O16 on C3 equatorial; C7 on C6 equatorial; C11 on C10 equatorial; C2 on C3 axial; C4 on C3 equatorial; S9 on C10 equatorial; N14 on C13 equatorial | 0.093

**CC(C)(C[N+](=O)[O-])C1CC1**

1: C1-C2-C4-N5 -171°; C2-C4-N5-O6 -79°; C1-C2-C8-C9 -156° | 0.000
2: C1-C2-C4-N5 -60°; C2-C4-N5-O6 90°; C1-C2-C8-C9 35° | 0.005
3: C1-C2-C4-N5 61°; C2-C4-N5-O6 89°; C1-C2-C8-C9 158° | 0.062
4: C1-C2-C4-N5 -62°; C2-C4-N5-O6 70°; C1-C2-C8-C9 149° | 0.098
5: C1-C2-C4-N5 -32°; C2-C4-N5-O6 88°; C1-C2-C8-C9 170° | 0.125

**C#CCNC(=O)OC[N+](=O)[O-]**

1: C2-C3-N4-C5 164°; C3-N4-C5-O6 -7°; N4-C5-O7-C8 -172°; C5-O7-C8-N9 80°; O7-C8-N9-O10 -6° | 0.000
2: C2-C3-N4-C5 104°; C3-N4-C5-O6 11°; N4-C5-O7-C8 174°; C5-O7-C8-N9 -80°; O7-C8-N9-O10 -175° | 0.007
3: C2-C3-N4-C5 179°; C3-N4-C5-O6 -168°; N4-C5-O7-C8 -171°; C5-O7-C8-N9 82°; O7-C8-N9-O10 -7° | 0.067
4: C2-C3-N4-C5 78°; C3-N4-C5-O6 -171°; N4-C5-O7-C8 172°; C5-O7-C8-N9 -82°; O7-C8-N9-O10 5° | 0.069

**c1cc2c(nn1)CCCCS2**

1: differs in other angles | 0.000
2: differs in other angles | 0.060
3: differs in other angles | 0.086

**C=C[C@@H](O/C=C/CCl)[N+](=O)[O-]**

1: C1-C2-C3-O4 134°; C2-C3-O4-C5 -171°; C3-O4-C5-C6 -4°; C5-C6-C7-Cl8 -114°; C2-C3-N9-O10 -84° | 0.000
2: C1-C2-C3-O4 136°; C2-C3-O4-C5 -171°; C3-O4-C5-C6 -3°; C5-C6-C7-Cl8 114°; C2-C3-N9-O10 94° | 0.026
3: C1-C2-C3-O4 1°; C2-C3-O4-C5 -170°; C3-O4-C5-C6 -5°; C5-C6-C7-Cl8 -2°; C2-C3-N9-O10 -95° | 0.059
4: C1-C2-C3-O4 4°; C2-C3-O4-C5 -167°; C3-O4-C5-C6 180°; C5-C6-C7-Cl8 -114°; C2-C3-N9-O10 -115° | 0.075
5: C1-C2-C3-O4 137°; C2-C3-O4-C5 -174°; C3-O4-C5-C6 178°; C5-C6-C7-Cl8 113°; C2-C3-N9-O10 83° | 0.076